Computed positions (bohr), displacements from the relaxed shape (bohr), forces (hartree/bohr, ±0.00018) and work on the way back, half of force times distance (hartree), distorted molecules. Atoms in the order of the SMILES, hydrogens last

## CN(CN)[N+](=O)[O-]

atom x y z dx dy dz Fx Fy Fz work
C1 2.561 -1.904 -0.067 -0.132 -0.142 0.069 0.1321 0.0843 0.0391 0.0134
N2 0.410 -0.698 -0.159 0.174 -0.141 0.204 -0.1730 0.0916 -0.0500 0.0266
C3 -0.401 1.715 1.278 0.036 0.129 -0.011 0.0215 -0.0058 0.0369 0.0002
N4 -3.192 1.623 2.452 -0.273 0.092 0.097 0.1414 0.0524 0.0694 0.0135
N5 -0.696 -0.398 -2.857 -0.034 -0.023 -0.071 -0.0173 0.0345 0.0347 0.0013
O6 -2.488 1.190 -3.071 -0.051 0.117 0.065 0.0401 -0.0390 0.0094 0.0030
O7 0.216 -1.623 -4.519 -0.109 0.084 -0.126 0.0047 -0.0086 -0.0017 0.0005
H8 2.681 -3.474 -0.963 0.059 0.170 -0.024 -0.0069 -0.1098 -0.0570 0.0089
H9 3.179 -2.162 1.846 0.070 -0.267 -0.022 -0.0033 -0.0053 0.0134 -0.0004
H10 4.206 -0.779 -0.925 0.032 -0.093 0.161 -0.0127 -0.0077 0.0075 -0.0008
H11 1.020 1.348 2.925 0.063 -0.197 0.127 -0.0267 0.0271 -0.0234 0.0050
H12 -0.149 3.675 0.145 0.068 0.340 -0.082 -0.0027 -0.0540 0.0270 0.0104
H13 -3.919 1.411 0.944 0.308 -0.230 -0.025 -0.0887 -0.0205 -0.1278 0.0097
H14 -3.085 0.010 3.310 0.133 0.091 -0.023 -0.0086 -0.0391 0.0225 0.0026

Sum of the work: 0.0939 hartree. Energy above the relaxed shape: 0.1052 hartree

## O=C(O)[C@@H]([SiH3])C[C@H]1CO1

atom x y z dx dy dz Fx Fy Fz work
O1 -1.103 2.650 3.593 -0.006 -0.041 -0.020 -0.0355 -0.0088 0.0476 0.0002
C2 0.223 3.260 1.939 -0.068 0.047 0.054 0.0391 -0.0108 -0.0713 0.0035
O3 1.974 5.107 2.075 -0.050 0.022 0.017 0.0015 -0.0165 -0.0445 0.0006
C4 0.340 1.931 -0.692 -0.021 -0.002 -0.056 0.0001 -0.0142 0.0483 0.0013
Si5 3.531 0.363 -1.205 -0.036 -0.028 -0.004 0.0085 0.0089 0.0167 0.0003
C6 -1.912 0.146 -1.002 -0.012 -0.009 -0.013 0.0023 -0.0058 -0.0068 -0.0001
C7 -1.806 -2.166 0.627 -0.054 0.030 0.038 0.0124 -0.0200 -0.0384 0.0014
C8 -2.663 -4.619 -0.398 0.009 -0.012 -0.018 0.0267 0.0316 0.0087 0.0001
O9 0.000 -4.043 -0.388 0.019 0.040 -0.069 -0.0113 0.0057 0.0146 0.0005
H10 1.854 5.785 3.667 -0.006 0.013 -0.072 -0.0020 0.0229 0.0500 0.0016
H11 0.241 3.396 -2.002 -0.051 -0.039 0.052 -0.0016 0.0261 -0.0273 0.0012
H12 3.396 -1.020 -3.540 -0.031 0.041 0.030 0.0003 -0.0072 -0.0113 0.0003
H13 5.481 2.411 -1.438 0.027 -0.011 0.035 -0.0060 -0.0063 0.0005 0.0000
H14 4.227 -1.312 0.968 -0.038 -0.073 0.027 -0.0025 0.0055 -0.0069 0.0002
H15 -3.626 1.127 -0.476 0.012 -0.031 0.043 -0.0071 0.0056 -0.0054 0.0002
H16 -1.970 -0.502 -3.002 0.031 -0.096 -0.031 -0.0040 0.0062 0.0128 0.0006
H17 -1.728 -1.927 2.606 -0.043 -0.001 -0.010 0.0019 0.0013 0.0180 0.0001
H18 -3.400 -4.681 -2.242 0.092 -0.003 0.011 -0.0140 -0.0026 -0.0179 0.0007
H19 -3.188 -5.977 0.941 0.096 0.082 0.017 -0.0088 -0.0218 0.0124 0.0012

Sum of the work: 0.0142 hartree. Energy above the relaxed shape: 0.0140 hartree